# Reaction enthalpies from bond strengths, calculated (isolated molecules, 298.15 K, bond dissociation enthalpies in kJ/mol, ±2 kJ/mol)

CN(C)c1onc(Br)c1S + [H][H] (hydrogen) -> S (hydrogen sulfide) + CN(C)c1cc(Br)no1: ΔH -59 kJ/mol
  broken: S-C in CN(C)c1onc(Br)c1S 399, H-H in [H][H] (hydrogen) 435
  formed: S-H in S (hydrogen sulfide) 380, C-H in CN(C)c1cc(Br)no1 513